**Geometry and vibrations (computed, isolated molecules, Å, at the energy minimum)**

C[P@](CC(F)F)[C@H]1CCCCS1, C8H15F2PS:

Frequencies (harmonic, cm-1): 33, 52, 62, 98, 127, 170, 191, 194, 215, 249, 259, 326, 335, 376, 394, 416, 480, 492, 561, 658, 691, 706, 756, 783, 829, 834, 850, 883, 908, 921, 968, 979, 1003, 1042, 1074, 1090, 1104, 1133, 1150, 1179, 1201, 1223, 1256, 1258, 1290, 1303, 1325, 1336, 1376, 1383, 1395, 1403, 1422, 1462, 1469, 1470, 1479, 1480, 1488, 1498, 3004, 3020, 3024, 3032, 3035, 3037, 3050, 3072, 3077, 3084, 3099, 3105, 3114, 3123, 3132
Zero-point energy: 6.081 eV
Entropy at 298.15 K (vibrations below 60 cm^-1 counted as 60): 488.8 J/(mol K)
Rotational constants (GHz): 1.081, 0.430, 0.382

27
C8H15F2PS
H -1.919 -0.562 -3.059
H 0.749 1.890 -2.026
C -1.329 1.365 -2.307
C 0.101 -0.376 -0.236
H -0.919 -1.939 -1.296
C -1.263 -1.049 2.192
H -2.278 1.552 -1.800
H 2.726 0.388 0.757
C 1.463 -0.515 2.287
H 1.041 -0.500 -0.786
C -1.114 -0.136 -2.459
C -0.209 2.027 -1.521
H 1.055 0.456 2.572
H -2.126 -1.510 1.714
H -0.185 -0.312 -3.009
F 3.333 -1.456 1.197
C 2.786 -0.280 1.615
H -1.989 -0.732 -0.586
F 3.664 0.266 2.501
H -0.379 3.097 -1.410
S -0.075 1.383 0.166
H 1.644 -1.094 3.194
H -1.171 -1.476 3.190
H -1.428 0.025 2.274
C -1.046 -0.867 -1.121
P 0.258 -1.472 1.253
H -1.389 1.828 -3.294

C[P@](CC(F)F)c1ccnc2c1CCCC2, C12H16F2NP:

Frequencies (harmonic, cm-1): 35, 47, 62, 88, 102, 105, 150, 171, 193, 210, 236, 268, 296, 316, 368, 401, 426, 444, 473, 490, 514, 549, 570, 609, 626, 697, 748, 778, 792, 817, 836, 845, 852, 893, 917, 919, 922, 980, 984, 1010, 1016, 1086, 1089, 1108, 1117, 1150, 1158, 1191, 1204, 1218, 1225, 1240, 1253, 1265, 1280, 1308, 1325, 1369, 1375, 1383, 1392, 1393, 1425, 1432, 1460, 1472, 1476, 1479, 1485, 1491, 1499, 1507, 1588, 1611, 3012, 3025, 3031, 3034, 3040, 3046, 3064, 3088, 3089, 3097, 3099, 3116, 3131, 3147, 3166, 3210
Zero-point energy: 7.142 eV
Entropy at 298.15 K (vibrations below 60 cm^-1 counted as 60): 527.5 J/(mol K)
Rotational constants (GHz): 1.038, 0.238, 0.205

32
C12H16F2NP
H -2.318 0.946 1.461
H 0.986 1.368 -3.887
C 0.372 0.021 -0.910
H 1.007 1.999 1.778
C -0.299 -1.258 -1.354
C 0.987 1.623 0.767
C -0.079 0.254 3.238
C 0.227 -1.770 -2.687
H 2.170 0.153 -3.476
P -0.465 -0.652 1.673
H -1.375 -1.080 -1.449
H 1.255 -2.120 -2.568
H 1.001 0.396 3.288
C 1.608 2.359 -0.234
C 1.028 0.839 -1.840
H -0.566 1.229 3.298
C 0.352 0.428 0.437
C 0.189 -0.649 -3.715
H -0.370 -2.622 -3.012
H 2.102 3.293 0.004
H -0.832 -0.264 -3.783
N 1.636 1.986 -1.509
F -0.129 0.118 5.580
F -1.822 -0.723 4.489
C -2.212 -0.137 1.418
H -2.828 -0.593 2.190
H 0.459 -1.014 -4.705
C 1.137 0.465 -3.297
H -0.011 -1.537 4.486
H -2.555 -0.491 0.448
C -0.471 -0.551 4.446
H -0.183 -2.015 -0.575

C[P@](CC(N)=O)[C@@]1([N+](=O)[O-])CN1, C5H10N3O3P:

Frequencies (harmonic, cm-1): 39, 87, 100, 112, 151, 176, 203, 219, 260, 274, 312, 342, 365, 425, 434, 461, 512, 530, 583, 666, 709, 721, 755, 797, 828, 868, 887, 896, 915, 935, 937, 990, 1058, 1090, 1143, 1179, 1223, 1242, 1262, 1322, 1337, 1386, 1395, 1464, 1471, 1481, 1499, 1604, 1637, 1739, 3040, 3076, 3124, 3140, 3142, 3147, 3247, 3492, 3586, 3718
Zero-point energy: 4.571 eV
Entropy at 298.15 K (vibrations below 60 cm^-1 counted as 60): 461.8 J/(mol K)
Rotational constants (GHz): 1.093, 0.792, 0.674

22
C5H10N3O3P
C -1.766 -0.651 0.194
H -1.958 -1.369 0.988
H -1.036 1.728 2.403
H -0.521 0.878 -2.027
H -1.103 0.013 2.575
H -1.362 -0.481 -2.765
N 1.448 -1.072 1.364
C 1.104 -0.403 0.070
O 2.559 -0.927 1.828
N -1.340 0.837 2.052
C -0.445 -0.183 -2.256
O 0.541 -1.713 1.888
H -2.606 -0.654 -0.500
H 2.140 0.285 -1.732
H 0.382 -0.378 -2.937
C -1.583 0.747 0.723
P -0.302 -1.258 -0.776
N 1.355 1.029 0.181
H 3.226 0.083 -0.259
C 2.233 0.219 -0.658
H 0.656 1.540 -0.351
O -1.620 1.728 -0.007

C[P@](CC(N)=O)[C@H]1C[C@H]1N[C@@H](O)Oc1nc(B(O)O)n(C#N)n1, C10H16BN6O5P:

Frequencies (harmonic, cm-1): 13, 14, 18, 26, 33, 49, 55, 79, 84, 97, 111, 115, 131, 134, 142, 155, 176, 188, 195, 216, 249, 281, 313, 321, 332, 363, 388, 418, 420, 455, 475, 508, 517, 534, 557, 572, 579, 606, 614, 634, 649, 650, 666, 684, 715, 719, 766, 781, 791, 817, 829, 854, 876, 892, 906, 933, 961, 966, 1004, 1035, 1043, 1060, 1063, 1070, 1072, 1120, 1141, 1154, 1173, 1176, 1216, 1216, 1257, 1265, 1294, 1322, 1332, 1341, 1361, 1370, 1378, 1404, 1425, 1438, 1458, 1467, 1474, 1485, 1490, 1511, 1554, 1597, 1626, 1752, 2318, 3035, 3059, 3086, 3121, 3122, 3128, 3135, 3136, 3144, 3230, 3524, 3608, 3751, 3825, 3830, 3859
Zero-point energy: 7.977 eV
Entropy at 298.15 K (vibrations below 60 cm^-1 counted as 60): 713.4 J/(mol K)
Rotational constants (GHz): 0.604, 0.075, 0.074

39
C10H16BN6O5P
C 0.331 -1.585 0.450
B -0.395 2.258 -5.592
C -0.824 1.230 -0.452
C -0.791 -3.349 3.459
H -0.259 2.713 -7.472
H 2.335 -4.506 3.188
C 0.084 2.594 -4.133
H -2.673 1.456 -0.058
N 1.371 -4.331 2.968
N 2.148 5.287 -5.091
O 1.051 -3.382 4.988
P -1.059 -1.576 2.957
H -1.516 0.843 -4.921
C 0.430 -1.328 1.939
C -0.528 -0.702 4.478
H -1.267 -0.862 5.262
H 1.040 -4.501 2.039
O 0.229 2.151 -0.765
N 1.096 3.546 -2.359
H -1.460 -3.530 4.300
C 1.588 4.498 -4.457
O -1.997 1.974 -0.504
H -0.494 0.366 4.261
H 1.379 -1.576 2.401
H -0.583 1.452 1.515
H 0.443 -1.038 4.839
C 0.502 -0.188 0.956
H -0.803 0.429 -1.191
C 0.610 -3.684 3.893
H -1.116 -3.973 2.626
N -0.317 1.919 -3.072
H 1.166 -2.052 -0.051
N -0.623 0.696 0.841
N 0.937 3.574 -3.720
H -0.649 -1.840 0.070
H 1.483 0.254 0.825
O -1.273 1.244 -5.761
C 0.320 2.533 -2.036
O 0.086 2.986 -6.619

C[P@](CC(N)=O)[C@H]1C[C@@H]1N[C@H](O)Oc1nc(B(O)O)n(C#N)n1, C10H16BN6O5P:

Frequencies (harmonic, cm-1): 12, 32, 44, 54, 70, 79, 81, 86, 89, 109, 118, 121, 144, 168, 174, 190, 199, 207, 245, 293, 298, 319, 320, 338, 350, 370, 382, 398, 424, 444, 475, 499, 530, 530, 552, 580, 586, 597, 617, 647, 654, 665, 673, 686, 706, 725, 728, 781, 790, 815, 848, 866, 884, 888, 906, 935, 954, 983, 995, 1028, 1062, 1068, 1072, 1082, 1090, 1103, 1115, 1129, 1177, 1191, 1216, 1225, 1241, 1268, 1279, 1322, 1326, 1343, 1360, 1362, 1390, 1401, 1423, 1455, 1462, 1467, 1476, 1482, 1487, 1503, 1550, 1578, 1633, 1723, 2311, 3031, 3059, 3077, 3120, 3121, 3124, 3137, 3160, 3161, 3228, 3550, 3577, 3736, 3810, 3820, 3838
Zero-point energy: 8.009 eV
Entropy at 298.15 K (vibrations below 60 cm^-1 counted as 60): 684.7 J/(mol K)
Rotational constants (GHz): 0.295, 0.238, 0.176

39
C10H16BN6O5P
B -2.327 2.070 0.133
C -0.859 -0.061 -2.442
O -0.721 -1.226 -3.075
N -0.138 0.989 -2.777
N -0.620 1.926 -1.903
H -1.381 3.785 0.187
H 1.389 0.380 3.701
H -1.136 -0.611 1.391
N 1.190 -2.129 -2.085
C -0.659 -1.416 1.949
H -1.033 -1.414 2.973
H 3.200 -0.612 -1.148
H -0.533 1.556 3.902
H -0.934 -2.369 1.496
C -0.119 3.173 -1.848
H 3.599 -1.686 0.272
H -0.750 -2.193 -1.249
H -1.218 2.509 2.624
C 0.430 1.440 2.082
C 1.699 -2.175 -0.741
O -0.590 -3.478 -2.768
C 2.840 -1.290 -0.387
H 2.414 0.735 2.308
N -1.740 0.131 -1.417
N 0.241 4.267 -1.730
H 0.122 -3.722 -3.367
H 0.958 -0.152 -0.252
H 1.693 -3.164 -0.304
H -3.326 0.442 0.355
C -0.236 -2.279 -2.207
P 1.174 -1.294 1.950
C 1.413 0.433 2.612
N -0.506 1.878 2.954
H 1.492 -1.292 -2.565
C -1.569 1.392 -1.078
O -2.131 3.331 0.579
O 0.448 1.820 0.916
O -3.242 1.307 0.768
C 1.468 -0.999 0.190